**Geometry and vibrations of O=C1NC(=O)[C@H](c2ccc(C(F)(F)F)cc2)[C@H]1O, C11H8F3NO3 (computed, gas phase, Å, at the energy minimum)**

26
O=C1NC(=O)[C@H](c2ccc(C(F)(F)F)cc2)[C@H]1O C11H8F3NO3
C -2.311 -1.199 -0.408
N -2.531 -2.141 -1.409
C 0.260 2.293 -0.040
C 0.858 -0.056 1.316
H -0.871 -1.986 0.909
F 1.989 4.415 0.246
C -0.156 -0.052 0.360
C -0.449 1.132 -0.315
H 0.029 3.209 -0.565
H 1.096 -0.973 1.838
F 3.296 3.292 1.542
C -0.220 -2.152 -1.102
H 0.229 -1.473 -1.838
C -1.400 -2.835 -1.777
C -0.855 -1.338 0.027
O 0.715 -3.075 -0.620
H -1.245 1.158 -1.046
C 2.012 3.533 1.250
O -3.148 -0.457 0.029
C 1.572 1.101 1.594
H -3.450 -2.340 -1.772
H 2.362 1.090 2.332
F 1.482 4.146 2.319
H 0.805 -3.766 -1.285
O -1.341 -3.798 -2.498
C 1.272 2.274 0.912

Harmonic vibrations (cm^-1): 7, 18, 39, 49, 107, 126, 136, 180, 212, 251, 261, 332, 353, 377, 405, 411, 414, 450, 504, 530, 585, 594, 617, 625, 641, 644, 665, 698, 748, 757, 784, 850, 854, 873, 912, 964, 978, 991, 1039, 1070, 1093, 1128, 1132, 1180, 1183, 1205, 1212, 1221, 1230, 1265, 1313, 1338, 1347, 1359, 1362, 1369, 1387, 1422, 1453, 1563, 1630, 1671, 1810, 1854, 3000, 3050, 3188, 3190, 3211, 3216, 3617, 3786
Zero-point energy: 4.962 eV
Entropy at 298.15 K (vibrations below 60 cm^-1 counted as 60): 522.1 J/(mol K)
Rotational constants (GHz): 1.079, 0.182, 0.170